Reaction enthalpies from bond strengths (computed, gas phase, 298.15 K, bond dissociation enthalpies in kJ/mol, ±2 kJ/mol)

N#Cc1nc(C2CC2)co1 + ClCl → N#Cc1nc(C2CC2Cl)co1 + Cl; broken C-H in N#Cc1nc(C2CC2)co1 445.9, Cl-Cl in ClCl 242.0; formed C-Cl in N#Cc1nc(C2CC2Cl)co1 382.9, H-Cl in Cl 431.1; ΔH 687.9 - 814.0 = -126.1 kJ/mol